One bond to hydrogen stretched or pressed: computed positions (Å) and forces (meV/Å, ±9); atoms in the order of the SMILES, hydrogens last

| molecule | bond | relaxed length (Å) | length (Å) | force on H, away from its neighbour (meV/Å) | energy above the relaxed shape (meV) |
| --- | --- | --- | --- | --- | --- |
| O=C(CCF)C[C@H]1CO1 | C8–H17 | 1.082 | 0.995 | 3888 | 155 |
| C#CC/N=C\c1ccc(C)cc1 | C3–H14 | 1.090 | 1.003 | 3683 | 147 |
| C[Si](C)(C)C1=NNCC1 | C1–H12 | 1.091 | 0.960 | 6368 | 367 |

O=C(CCF)C[C@H]1CO1

Positions:
O1 -0.901 0.711 -1.275
C2 -0.738 0.095 -0.243
C3 -0.723 0.774 1.099
C4 -0.852 2.272 0.985
F5 -0.856 2.819 2.262
C6 -0.511 -1.403 -0.255
C7 0.936 -1.720 -0.551
C8 1.733 -0.947 -1.496
O9 1.894 -0.769 -0.079
H10 -1.540 0.369 1.703
H11 0.206 0.503 1.603
H12 -0.015 2.701 0.438
H13 -1.779 2.557 0.493
H14 -1.144 -1.846 -1.024
H15 -0.779 -1.831 0.711
H16 1.223 -2.752 -0.377
H17 1.314 -0.178 -1.968
H18 2.571 -1.423 -1.987

Forces:
O1 6 -1 -22
C2 -3 19 5
C3 -21 -10 15
C4 -6 4 -9
F5 -3 -1 -6
C6 -7 -31 -17
C7 23 -30 36
C8 1603 -2940 1691
O9 -5 -19 62
H10 12 5 -5
H11 11 -5 5
H12 4 -2 -1
H13 8 2 8
H14 15 8 17
H15 -1 -3 3
H16 0 15 0
H17 -1633 3024 -1819
H18 1 -38 38

C#CC/N=C\c1ccc(C)cc1

Positions:
C1 3.404 -2.629 -0.153
C2 2.208 -2.774 -0.192
C3 0.754 -2.921 -0.243
N4 0.233 -2.590 -1.568
C5 -0.289 -1.444 -1.770
C6 -0.443 -0.280 -0.869
C7 0.544 0.147 0.022
C8 0.334 1.268 0.815
C9 -0.856 1.990 0.750
C10 -1.066 3.216 1.593
C11 -1.835 1.567 -0.149
C12 -1.625 0.460 -0.958
H13 4.459 -2.513 -0.124
H14 0.524 -3.882 -0.073
H15 0.305 -2.320 0.554
H16 -0.715 -1.301 -2.762
H17 1.488 -0.376 0.079
H18 1.113 1.590 1.496
H19 -0.422 3.204 2.469
H20 -0.841 4.119 1.024
H21 -2.100 3.287 1.927
H22 -2.766 2.115 -0.222
H23 -2.389 0.153 -1.661

Forces:
C1 -70 -11 -4
C2 130 82 -2
C3 782 3335 -516
N4 -23 67 -49
C5 2 4 -26
C6 19 -8 3
C7 25 -31 -13
C8 4 32 31
C9 19 12 8
C10 -23 -16 0
C11 -30 14 -11
C12 -15 -11 -13
H13 6 -1 0
H14 -850 -3532 608
H15 20 61 -14
H16 -6 -2 0
H17 -14 9 0
H18 -7 -7 -9
H19 4 0 5
H20 3 2 -5
H21 9 3 -1
H22 8 -4 1
H23 4 5 5

C[Si](C)(C)C1=NNCC1

Positions:
C1 -1.613 -1.545 -0.827
Si2 -0.640 -0.761 0.564
C3 0.273 -2.049 1.547
C4 -1.804 0.217 1.649
C5 0.604 0.419 -0.181
N6 1.865 0.276 0.054
N7 2.568 1.340 -0.520
C8 1.730 1.911 -1.582
C9 0.336 1.660 -1.017
H10 -2.390 -2.202 -0.433
H11 -0.965 -2.139 -1.472
H12 -2.043 -0.881 -1.371
H13 -0.417 -2.784 1.963
H14 0.822 -1.587 2.367
H15 0.996 -2.571 0.921
H16 -1.268 0.685 2.476
H17 -2.306 1.005 1.085
H18 -2.575 -0.430 2.071
H19 3.476 1.013 -0.814
H20 1.860 1.372 -2.526
H21 1.961 2.963 -1.730
H22 -0.424 1.517 -1.782
H23 0.016 2.478 -0.364

Forces:
C1 2715 -4206 3426
Si2 27 -121 14
C3 18 30 21
C4 -8 22 13
C5 -10 5 4
N6 -7 -10 11
N7 -13 19 -12
C8 23 14 -10
C9 28 -12 28
H10 66 -68 62
H11 42 -69 75
H12 -2844 4421 -3595
H13 -3 4 3
H14 -3 -17 -5
H15 -6 -1 -3
H16 -6 -1 -15
H17 3 -4 5
H18 1 1 -1
H19 6 1 -4
H20 -3 3 0
H21 -5 -15 1
H22 -18 0 -16
H23 -6 3 0